## Geometry of NCN1CN[C@H]2CNCC[C@@H]2C1, C8H18N4 (computed, gas phase, Å, at the energy minimum)

Rotational constants (GHz): 2.334, 0.522, 0.447

30
NCN1CN[C@H]2CNCC[C@@H]2C1
H -1.397 -0.518 -1.796
H -3.428 -0.206 -0.573
N 0.353 0.662 -1.527
H 0.753 0.987 1.036
N -1.604 0.807 -0.180
N -3.736 1.818 -0.848
H -1.431 0.115 1.775
C -1.039 -0.128 0.785
H 3.166 -1.594 2.283
C 0.989 -0.294 -0.635
H 2.773 0.864 -0.433
N 3.176 -1.050 0.277
C 0.476 -0.040 0.776
H -3.645 1.732 -1.849
H 3.042 -2.013 -0.008
H 2.967 0.122 1.968
H -3.355 0.774 0.893
C 2.506 -0.168 -0.671
C -3.063 0.746 -0.156
C 1.148 -1.000 1.748
H -3.333 2.705 -0.578
H 2.884 -0.380 -1.673
H 0.828 -0.788 2.772
H 0.686 0.531 -2.474
H -1.340 -1.168 0.556
C -1.090 0.511 -1.505
H 0.722 -1.334 -0.902
H 0.848 -2.028 1.522
C 2.666 -0.875 1.635
H -1.522 1.211 -2.218